**Calculated isomers (gas phase, 298.15 K, from a machine-learned potential, ±0.3 kcal/mol)**

C12H17ClN2O3:

| isomer | relative enthalpy (kcal/mol) |
| --- | --- |
| CC(=O)c1c[nH]nc1CO[C@H]1CCCO[C@@H](Cl)C1 | 0.0 |
| CC(=O)c1c[nH]nc1CO[C@H]1CCCO[C@H](Cl)C1 | 2.0 |

C14H27N3O3:

| isomer | relative enthalpy (kcal/mol) |
| --- | --- |
| C=C/C=C/[C@]1(NN)O[C@](NC)(OC)CC[C@H]1CCOC | 1.7 |
| C=C/C=C\[C@]1(NN)O[C@](NC)(OC)CC[C@H]1CCOC | 0.0 |
| C=C/C=C/[C@]1(NN)O[C@](NC)(OC)CC[C@@H]1CCOC | 0.3 |
| C=C/C=C/[C@]1(NN)O[C@@](NC)(OC)CC[C@H]1CCOC | 2.0 |